# Tautomers (computed, gas phase, 298.15 K, from a machine-learned potential, ±0.6 kcal/mol)

tautomer A	tautomer B	ΔH (A to B) (kcal/mol)	ΔG (A to B) (kcal/mol)
C=CC(N=CC)c1ccc(F)cc1	C=CNC(C=C)c1ccc(F)cc1	4.8	5.4